Reaction enthalpies from bond strengths (computed, gas phase, 298.15 K, bond dissociation enthalpies in kJ/mol, ±1.9 kJ/mol)

O=C(O)N1CC1Cl + F → O=C(O)N1CC1(F)Cl + [H][H]; broken C-H in O=C(O)N1CC1Cl 434.2, F-H in F 570.3; formed C-F in O=C(O)N1CC1(F)Cl 488.4, H-H in [H][H] 435.4; ΔH 1004.5 - 923.8 = 80.7 kJ/mol